Computed bond strengths (isolated molecules, 298.15 K, some bonds left out, from a machine-learned potential, ±0.5 kcal/mol)

**NCc1cc(C(F)(F)F)[nH]n1**

bond: radicals formed; bond dissociation enthalpy (kcal/mol)
- C-N: [NH2] + [CH2]c1cc(C(F)(F)F)[nH]n1; 75.9
- C-H: N[CH]c1cc(C(F)(F)F)[nH]n1 + [H]; 81.2
- N-H: [NH]Cc1cc(C(F)(F)F)[nH]n1 + [H]; 100.2
- C-C: [CH2]N + FC(F)(F)c1c[c]n[nH]1; 102.3
- N-H: NCC1=N[N]C(C(F)(F)F)=C1 + [H]; 106.7
- C-C: NCc1c[c][nH]n1 + F[C](F)F; 114.4
- C-F: NCc1cc([C](F)F)[nH]n1 + [F]; 119.7
- C-H: NCc1[c]c(C(F)(F)F)[nH]n1 + [H]; 121.7

**CCC(F)(F)c1csc(N(C)COCC(=O)OC)n1**

- C-N: CCC(F)(F)c1csc([N]COCC(=O)OC)n1 + [CH3]; 72.4
- C-O: CCC(F)(F)c1csc(N(C)C[O])n1 + [CH2]C(=O)OC; 80.2
- C-O: [CH2]N(C)c1nc(C(F)(F)CC)cs1 + COC(=O)C[O]; 82.5
- C-O: CCC(F)(F)c1csc(N(C)COCC([O])=O)n1 + [CH3]; 87.0
- C-H: CCC(F)(F)c1csc(N(C)CO[CH]C(=O)OC)n1 + [H]; 88.4
- C-C: [CH2]OCN(C)c1nc(C(F)(F)CC)cs1 + CO[C]=O; 89.8
- C-C: [CH2]C + COC(=O)COCN(C)c1nc([C](F)F)cs1; 90.6
- C-C: [CH3] + [CH2]C(F)(F)c1csc(N(C)COCC(=O)OC)n1; 92.9
- C-H: [CH2]N(COCC(=O)OC)c1nc(C(F)(F)CC)cs1 + [H]; 93.5
- C-H: CCC(F)(F)c1csc(N(C)[CH]OCC(=O)OC)n1 + [H]; 94.9
- C-H: [CH2]OC(=O)COCN(C)c1nc(C(F)(F)CC)cs1 + [H]; 98.9
- C-H: [CH2]CC(F)(F)c1csc(N(C)COCC(=O)OC)n1 + [H]; 99.5
- C-O: CCC(F)(F)c1csc(N(C)COC[C]=O)n1 + C[O]; 100.2
- C-H: C[CH]C(F)(F)c1csc(N(C)COCC(=O)OC)n1 + [H]; 101.6
- C-N: CCC(F)(F)c1cs[c]n1 + C[N]COCC(=O)OC; 101.7
- C-C: CC[C](F)F + COC(=O)COCN(C)c1n[c]cs1; 106.0
- C-F: CC[C](F)c1csc(N(C)COCC(=O)OC)n1 + [F]; 109.8
- C-H: CCC(F)(F)c1[c]sc(N(C)COCC(=O)OC)n1 + [H]; 119.8

**C=CCSC=CCN**

- C-S: [CH2]C=C + NCC=C[S]; 52.9
- C-N: [CH2]C=CSCC=C + [NH2]; 67.8
- C-H: C=CCSC=C[CH]N + [H]; 76.6
- C-H: C=C[CH]SC=CCN + [H]; 82.5
- C-S: C=CC[S] + [CH]=CCN; 87.0
- C-C: [CH]=CSCC=C + [CH2]N; 93.7
- C-C: [CH]=C + [CH2]SC=CCN; 93.9
- N-H: C=CCSC=CC[NH] + [H]; 100.0
- C-H: C=CCS[C]=CCN + [H]; 103.2
- C-H: C=[C]CSC=CCN + [H]; 107.8
- C-H: C=CCSC=[C]CN + [H]; 108.3
- C-H: [CH]=CCSC=CCN + [H]; 111.7

**CC(=O)NCSSCC(=O)O**

- C-S: CC(=O)NCS[S] + [CH2]C(=O)O; 55.9
- C-S: [CH2]NC(C)=O + O=C(O)CS[S]; 57.6
- S-S: CC(=O)NC[S] + O=C(O)C[S]; 70.1
- C-C: [CH2]SSCNC(C)=O + O=[C]O; 87.2
- C-C: [CH3] + O=[C]NCSSCC(=O)O; 89.0
- C-H: CC(=O)N[CH]SSCC(=O)O + [H]; 89.1
- C-H: CC(=O)NCSS[CH]C(=O)O + [H]; 90.4
- C-N: CC([NH])=O + [CH2]SSCC(=O)O; 93.5
- C-N: C[C]=O + [NH]CSSCC(=O)O; 97.2
- C-H: [CH2]C(=O)NCSSCC(=O)O + [H]; 98.8
- N-H: CC(=O)[N]CSSCC(=O)O + [H]; 109.1
- C-O: CC(=O)NCSSC[C]=O + [OH]; 109.2
- O-H: CC(=O)NCSSCC([O])=O + [H]; 110.8